Vibrations of C#C/C=C/C=C/C=C/F, C8H7F (calculated, isolated molecules, harmonic):

Frequencies (harmonic, cm-1): 54, 66, 135, 158, 185, 258, 280, 323, 376, 458, 473, 560, 607, 613, 656, 810, 842, 888, 922, 961, 1014, 1020, 1127, 1172, 1186, 1235, 1268, 1318, 1328, 1333, 1368, 1626, 1669, 1703, 2152, 3147, 3152, 3162, 3170, 3187, 3214, 3462
Zero-point energy: 3.263 eV
Entropy at 298.15 K (vibrations below 60 cm^-1 counted as 60): 401.6 J/(mol K)
Rotational constants (GHz): 18.423, 0.396, 0.388